Conformers, calculated (isolated molecules, atoms numbered as in the SMILES, hydrogens last, ±0.4 kJ/mol)

N#CCC(=S)OCB(O)O

| conformer | shape | relative energy (kJ/mol) |
| --- | --- | --- |
| 1 | C2-C3-C4-S5 116°; C3-C4-O6-C7 171°; C4-O6-C7-B8 -74°; O6-C7-B8-O9 -17°; C7-B8-O9-H15 1° | 0.0 |
| 2 | C2-C3-C4-S5 145°; C3-C4-O6-C7 -179°; C4-O6-C7-B8 -64°; O6-C7-B8-O9 -30°; C7-B8-O9-H15 -179° | 9.7 |
| 3 | C2-C3-C4-S5 -119°; C3-C4-O6-C7 -173°; C4-O6-C7-B8 73°; O6-C7-B8-O9 23°; C7-B8-O9-H15 -1° | 12.2 |
| 4 | C2-C3-C4-S5 -133°; C3-C4-O6-C7 -179°; C4-O6-C7-B8 -72°; O6-C7-B8-O9 157°; C7-B8-O9-H15 -10° | 17.2 |

CO/C(CS(C)(=O)=O)=N/CNC(C)=O

| conformer | shape | relative energy (kJ/mol) |
| --- | --- | --- |
| 1 | C1-O2-C3-C4 -176°; O2-C3-C4-S5 69°; C3-C4-S5-C6 159°; C3-N9-C10-N11 87°; N9-C10-N11-C12 -106° | 0.0 |
| 2 | C1-O2-C3-C4 176°; O2-C3-C4-S5 -71°; C3-C4-S5-C6 -160°; C3-N9-C10-N11 -84°; N9-C10-N11-C12 108° | 1.4 |
| 3 | C1-O2-C3-C4 177°; O2-C3-C4-S5 -75°; C3-C4-S5-C6 82°; C3-N9-C10-N11 -59°; N9-C10-N11-C12 120° | 4.5 |
| 4 | C1-O2-C3-C4 178°; O2-C3-C4-S5 -96°; C3-C4-S5-C6 -179°; C3-N9-C10-N11 111°; N9-C10-N11-C12 -86° | 5.6 |
| 5 | C1-O2-C3-C4 179°; O2-C3-C4-S5 -91°; C3-C4-S5-C6 61°; C3-N9-C10-N11 -105°; N9-C10-N11-C12 -97°; hydrogen bond N11-H···O7 2.12 Å | 6.3 |

CO/C(CS(C)(=O)=O)=N\CNC(C)=O

| conformer | shape | relative energy (kJ/mol) |
| --- | --- | --- |
| 1 | C1-O2-C3-C4 -3°; O2-C3-C4-S5 -89°; C3-C4-S5-C6 -59°; C3-N9-C10-N11 167°; N9-C10-N11-C12 -70° | 0.0 |
| 2 | C1-O2-C3-C4 0°; O2-C3-C4-S5 91°; C3-C4-S5-C6 67°; C3-N9-C10-N11 180°; N9-C10-N11-C12 177° | 8.3 |
| 3 | C1-O2-C3-C4 -1°; O2-C3-C4-S5 -90°; C3-C4-S5-C6 -68°; C3-N9-C10-N11 -178°; N9-C10-N11-C12 179° | 8.3 |
| 4 | C1-O2-C3-C4 8°; O2-C3-C4-S5 -96°; C3-C4-S5-C6 -74°; C3-N9-C10-N11 141°; N9-C10-N11-C12 -72° | 10.3 |
| 5 | C1-O2-C3-C4 -5°; O2-C3-C4-S5 93°; C3-C4-S5-C6 73°; C3-N9-C10-N11 -174°; N9-C10-N11-C12 -71° | 13.9 |

C=C[C@H](N)C(=O)OCSC

| conformer | shape | relative energy (kJ/mol) |
| --- | --- | --- |
| 1 | C1-C2-C3-N4 -121°; C2-C3-N4-H15 -75°; C2-C3-C5-O6 89°; C3-C5-O7-C8 177°; C5-O7-C8-S9 101° | 0.0 |
| 2 | C1-C2-C3-N4 -5°; C2-C3-N4-H15 173°; C2-C3-C5-O6 113°; C3-C5-O7-C8 177°; C5-O7-C8-S9 -177° | 0.3 |
| 3 | C1-C2-C3-N4 -121°; C2-C3-N4-H15 -79°; C2-C3-C5-O6 91°; C3-C5-O7-C8 176°; C5-O7-C8-S9 -174° | 3.1 |
| 4 | C1-C2-C3-N4 -121°; C2-C3-N4-H15 -76°; C2-C3-C5-O6 87°; C3-C5-O7-C8 177°; C5-O7-C8-S9 173° | 3.2 |
| 5 | C1-C2-C3-N4 8°; C2-C3-N4-H15 84°; C2-C3-C5-O6 139°; C3-C5-O7-C8 -180°; C5-O7-C8-S9 -170° | 3.8 |

OC[C@H](CC(F)F)c1cccs1

| conformer | shape | relative energy (kJ/mol) |
| --- | --- | --- |
| 1 | H13-O1-C2-C3 -56°; O1-C2-C3-C4 -176°; C2-C3-C4-C5 176°; C3-C4-C5-F6 -62°; C2-C3-C8-C9 -114° | 0.0 |
| 2 | H13-O1-C2-C3 -59°; O1-C2-C3-C4 -177°; C2-C3-C4-C5 175°; C3-C4-C5-F6 -63°; C2-C3-C8-C9 64° | 3.4 |
| 3 | H13-O1-C2-C3 -179°; O1-C2-C3-C4 -60°; C2-C3-C4-C5 177°; C3-C4-C5-F6 -179°; C2-C3-C8-C9 -119° | 3.8 |
| 4 | H13-O1-C2-C3 70°; O1-C2-C3-C4 52°; C2-C3-C4-C5 52°; C3-C4-C5-F6 172°; C2-C3-C8-C9 -101° | 4.1 |
| 5 | H13-O1-C2-C3 -176°; O1-C2-C3-C4 -60°; C2-C3-C4-C5 79°; C3-C4-C5-F6 176°; C2-C3-C8-C9 -118° | 8.3 |

CC(C)c1cccc(/C=C\CC2CC2)c1

| conformer | shape | relative energy (kJ/mol) |
| --- | --- | --- |
| 1 | C1-C2-C4-C5 -110°; C7-C8-C9-C10 -140°; C9-C10-C11-C12 -109°; C10-C11-C12-C13 -154° | 0.0 |
| 2 | C1-C2-C4-C5 122°; C7-C8-C9-C10 -139°; C9-C10-C11-C12 128°; C10-C11-C12-C13 -84° | 1.1 |
| 3 | C1-C2-C4-C5 -63°; C7-C8-C9-C10 -138°; C9-C10-C11-C12 -112°; C10-C11-C12-C13 -82° | 1.5 |
| 4 | C1-C2-C4-C5 -62°; C7-C8-C9-C10 41°; C9-C10-C11-C12 133°; C10-C11-C12-C13 152° | 1.7 |
| 5 | C1-C2-C4-C5 64°; C7-C8-C9-C10 -138°; C9-C10-C11-C12 129°; C10-C11-C12-C13 -152° | 2.0 |